Computed bonds broken and formed (gas phase, 298.15 K, bond dissociation enthalpies in kcal/mol, ±0.5 kcal/mol)

CC(=O)CC=NCCN + hydrogen ([H][H]) → C=NCCN + acetone (CC(C)=O)
Broken: C-C in CC(=O)CC=NCCN 84.0, H-H in hydrogen ([H][H]) 104.1
Formed: C-H in C=NCCN 97.5, C-H in acetone (CC(C)=O) 96.4
ΔH = 188.1 - 193.9 = -5.8 kcal/mol